# Bond dissociation enthalpies (computed, isolated molecules, 298.15 K, some bonds left out, ±0.02 eV)

## COC(=O)COC[N+](=O)[O-]

| bond | radicals formed | bond dissociation enthalpy (eV) |
| --- | --- | --- |
| C-O | C[O] + O=[C]COC[N+](=O)[O-] | 4.367 |
| C-H | [CH2]OC(=O)COC[N+](=O)[O-] + [H] | 4.340 |
| C-H | COC(=O)CO[CH][N+](=O)[O-] + [H] | 4.064 |
| C-H | COC(=O)[CH]OC[N+](=O)[O-] + [H] | 3.941 |
| C-C | CO[C]=O + [CH2]OC[N+](=O)[O-] | 3.939 |
| C-O | [CH3] + [O]C(=O)COC[N+](=O)[O-] | 3.929 |
| C-O | COC(=O)C[O] + [CH2][N+](=O)[O-] | 3.839 |
| C-O | [CH2]C(=O)OC + [O]C[N+](=O)[O-] | 3.531 |
| C-N | [CH2]OCC(=O)OC + O=[N+][O-] | 2.604 |

## CC(CF)CS(C)(=O)=O

| bond | radicals formed | bond dissociation enthalpy (eV) |
| --- | --- | --- |
| C-F | [CH2]C(C)CS(C)(=O)=O + [F] | 4.934 |
| C-H | [CH2]S(=O)(=O)CC(C)CF + [H] | 4.523 |
| C-H | [CH2]C(CF)CS(C)(=O)=O + [H] | 4.448 |
| C-H | CC([CH]S(C)(=O)=O)CF + [H] | 4.373 |
| C-H | CC([CH]F)CS(C)(=O)=O + [H] | 4.353 |
| C-H | C[C](CF)CS(C)(=O)=O + [H] | 4.155 |
| C-C | C[CH]CF + [CH2]S(C)(=O)=O | 3.978 |
| C-C | C[CH]CS(C)(=O)=O + [CH2]F | 3.841 |
| C-C | [CH3] + CS(=O)(=O)C[CH]CF | 3.824 |
| C-S | [CH2]C(C)CF + C[S](=O)=O | 3.124 |
| C-S | CC(CF)C[S](=O)=O + [CH3] | 3.112 |

## c1nc2c([nH]1)CC2

| bond | radicals formed | bond dissociation enthalpy (eV) |
| --- | --- | --- |
| C-H | [c]1nc2c([nH]1)CC2 + [H] | 5.039 |
| C-H | [CH]1Cc2[nH]cnc21 + [H] | 4.142 |
| C-H | [CH]1Cc2nc[nH]c21 + [H] | 4.002 |